Calculated conformers (gas phase, atoms numbered as in the SMILES, hydrogens last, ±0.004 eV):

O/N=C/c1cccc(Oc2ccccc2)c1

| conformer | shape | relative energy (eV) |
| --- | --- | --- |
| 1 | H17-O1-N2-C3 180°; N2-C3-C4-C5 177°; C7-C8-O9-C10 -160°; C8-O9-C10-C11 57° | 0.000 |
| 2 | H17-O1-N2-C3 -180°; N2-C3-C4-C5 -178°; C7-C8-O9-C10 42°; C8-O9-C10-C11 41° | 0.008 |
| 3 | H17-O1-N2-C3 -180°; N2-C3-C4-C5 2°; C7-C8-O9-C10 -146°; C8-O9-C10-C11 44° | 0.010 |
| 4 | H17-O1-N2-C3 180°; N2-C3-C4-C5 0°; C7-C8-O9-C10 -39°; C8-O9-C10-C11 141° | 0.012 |
| 5 | H17-O1-N2-C3 180°; N2-C3-C4-C5 0°; C7-C8-O9-C10 -22°; C8-O9-C10-C11 -61° | 0.012 |

CO[C@@H]1CCC(=O)N1

| conformer | shape | relative energy (eV) |
| --- | --- | --- |
| 1 | C1-O2-C3-C4 179° | 0.000 |
| 2 | C1-O2-C3-C4 56° | 0.029 |
| 3 | C1-O2-C3-C4 -175° | 0.079 |
| 4 | C1-O2-C3-C4 57° | 0.115 |

O=C[C@@H](/C=C/C(=O)O)OC(F)(F)F

| conformer | shape | relative energy (eV) |
| --- | --- | --- |
| 1 | O1-C2-C3-C4 76°; C2-C3-C4-C5 120°; C4-C5-C6-O7 0°; C5-C6-O8-H18 180°; C2-C3-O9-C10 87° | 0.000 |
| 2 | O1-C2-C3-C4 72°; C2-C3-C4-C5 122°; C4-C5-C6-O7 -180°; C5-C6-O8-H18 180°; C2-C3-O9-C10 87° | 0.014 |
| 3 | O1-C2-C3-C4 80°; C2-C3-C4-C5 -31°; C4-C5-C6-O7 1°; C5-C6-O8-H18 -180°; C2-C3-O9-C10 86° | 0.059 |
| 4 | O1-C2-C3-C4 84°; C2-C3-C4-C5 -99°; C4-C5-C6-O7 0°; C5-C6-O8-H18 180°; C2-C3-O9-C10 85° | 0.064 |
| 5 | O1-C2-C3-C4 83°; C2-C3-C4-C5 -101°; C4-C5-C6-O7 179°; C5-C6-O8-H18 180°; C2-C3-O9-C10 85° | 0.080 |

O=C[C@@H](/C=C\C(=O)O)OC(F)(F)F

| conformer | shape | relative energy (eV) |
| --- | --- | --- |
| 1 | O1-C2-C3-C4 24°; C2-C3-C4-C5 -79°; C4-C5-C6-O7 -2°; C5-C6-O8-H18 -180°; C2-C3-O9-C10 143° | 0.000 |
| 2 | O1-C2-C3-C4 -116°; C2-C3-C4-C5 -82°; C4-C5-C6-O7 9°; C5-C6-O8-H18 179°; C2-C3-O9-C10 97° | 0.001 |
| 3 | O1-C2-C3-C4 -118°; C2-C3-C4-C5 -83°; C4-C5-C6-O7 -173°; C5-C6-O8-H18 -179°; C2-C3-O9-C10 98° | 0.100 |

C(=N/[C@@]12CCCC[C@H]1CN2)/c1cc[nH]n1

| conformer | shape | relative energy (eV) |
| --- | --- | --- |
| 1 | C1-N2-C3-C4 77°; N2-C1-C11-C12 2°; N2 on C3 axial; N10 on C3 equatorial; C9 on C8 equatorial | 0.000 |
| 2 | C1-N2-C3-C4 74°; N2-C1-C11-C12 -168°; N2 on C3 axial; N10 on C3 equatorial; C9 on C8 equatorial | 0.098 |
| 3 | C1-N2-C3-C4 75°; N2-C1-C11-C12 2° | 0.130 |
| 4 | C1-N2-C3-C4 75°; N2-C1-C11-C12 -177° | 0.226 |

C(=N\[C@@]12CCCC[C@H]1CN2)/c1cc[nH]n1

| conformer | shape | relative energy (eV) |
| --- | --- | --- |
| 1 | C1-N2-C3-C4 65°; N2-C1-C11-C12 0°; N2 on C3 axial; N10 on C3 equatorial; C9 on C8 equatorial | 0.000 |
| 2 | C1-N2-C3-C4 -134°; N2-C1-C11-C12 -2°; N2 on C3 axial; N10 on C3 equatorial; C9 on C8 equatorial | 0.109 |
| 3 | C1-N2-C3-C4 132°; N2-C1-C11-C12 1° | 0.120 |
| 4 | C1-N2-C3-C4 65°; N2-C1-C11-C12 2° | 0.158 |
| 5 | C1-N2-C3-C4 70°; N2-C1-C11-C12 180°; N2 on C3 axial; N10 on C3 equatorial; C9 on C8 equatorial | 0.173 |